Reaction enthalpies from bond strengths (computed, isolated molecules, 298.15 K, bond dissociation enthalpies in kJ/mol, ±1.8 kJ/mol)

SCCCS + CCl (chloromethane) -> CC(S)CCS + Cl (hydrogen chloride): ΔH -40.2 kJ/mol
  broken: C-H in SCCCS 392.8, C-Cl in CCl (chloromethane) 349.7
  formed: C-C in CC(S)CCS 351.6, H-Cl in Cl (hydrogen chloride) 431.1